Car cut from lithium fluoride, Li22F22, calculated

Root-mean-square spreads of the atoms along three axes (Å): as cut 2.9 × 2.5 × 2.3, relaxed 2.7 × 2.4 × 1.5

Energy released: 18.3 eV, ±2%

---

Snake cut from diamond, C10H16, heated, 1.5 ps at each temperature

temperature (K)  bonds left from before heating  pieces  outcome
300              100%                            1       holds its shape
700              100%                            1       holds its shape
1100             100%                            1       holds its shape
1600             100%                            1       holds its shape
2200             100%                            1       holds its shape

Relaxed (Å):
C 9.83 -2.67 -0.88
C 10.71 -3.55 0.00
C 10.71 -1.78 -1.77
C 11.59 -4.44 -0.89
C 11.59 -2.67 -2.65
C 11.60 -2.67 0.88
C 11.60 -0.90 -0.88
C 12.48 -3.56 -1.77
C 12.49 -1.79 0.00
C 13.36 -2.68 -0.89
H 9.18 -3.29 -1.50
H 9.18 -2.04 -0.26
H 10.08 -4.18 0.63
H 10.08 -1.15 -2.40
H 10.96 -5.08 -1.51
H 12.21 -5.09 -0.27
H 10.97 -3.29 -3.30
H 12.22 -2.05 -3.30
H 10.98 -2.05 1.53
H 12.22 -3.30 1.53
H 10.98 -0.26 -0.26
H 12.22 -0.26 -1.51
H 13.11 -4.19 -2.40
H 13.12 -1.16 0.63
H 14.01 -3.30 -0.27
H 14.01 -2.06 -1.51

---

Snake cut from silicon carbide, C11H40Si11, heated, 1.5 ps at each temperature

| temperature (K) | bonds left from before heating | pieces | outcome |
| --- | --- | --- | --- |
| 300 | 100% | 1 | holds its shape |
| 700 | 100% | 1 | holds its shape |
| 1100 | 100% | 1 | bends but holds |
| 1600 | 100% | 1 | holds its shape |
| 2200 | 100% | 1 | holds its shape |